Bonds broken and formed (computed, gas phase, 298.15 K, bond dissociation enthalpies in kcal/mol, from a machine-learned potential, ±0.6 kcal/mol):

CC(=O)OC1CCC(C(C)(C)C)C1 + CCl (chloromethane) → COC1CCC(C(C)(C)C)C1 + CC(=O)Cl (acetyl chloride): ΔH 16.6 kcal/mol
  broken: O-C in CC(=O)OC1CCC(C(C)(C)C)C1 100.1, C-Cl in CCl (chloromethane) 83.6
  formed: O-C in COC1CCC(C(C)(C)C)C1 82.9, C-Cl in CC(=O)Cl (acetyl chloride) 84.2

CC(=O)OC1CCC(C(F)(F)F)C1 + S (hydrogen sulfide) → CC(=O)OC1CCC(S)C1 + FC(F)F (fluoroform): ΔH 11.4 kcal/mol
  broken: C-C in CC(=O)OC1CCC(C(F)(F)F)C1 99.0, S-H in S (hydrogen sulfide) 90.9
  formed: C-S in CC(=O)OC1CCC(S)C1 71.9, C-H in FC(F)F (fluoroform) 106.6